## Conformers, calculated (isolated molecules, atoms numbered as in the SMILES, hydrogens last, ±0.1 kcal/mol)

### OCC[C@@H]1CCC[C@H]2CCC[C@@H]2CC1

conformer: shape | relative energy (kcal/mol)
1: H15-O1-C2-C3 61°; O1-C2-C3-C4 61°; C2-C3-C4-C5 -166° | 0.00
2: H15-O1-C2-C3 -178°; O1-C2-C3-C4 -56°; C2-C3-C4-C5 -60° | 0.45
3: H15-O1-C2-C3 60°; O1-C2-C3-C4 179°; C2-C3-C4-C5 -164° | 0.53
4: H15-O1-C2-C3 56°; O1-C2-C3-C4 -176°; C2-C3-C4-C5 -64° | 0.78
5: H15-O1-C2-C3 -180°; O1-C2-C3-C4 -63°; C2-C3-C4-C5 -154° | 1.26

### OCC[C@@H]1CCC[C@H]2CCC[C@H]2CC1

1: H15-O1-C2-C3 -178°; O1-C2-C3-C4 -173°; C2-C3-C4-C5 66° | 0.00
2: H15-O1-C2-C3 64°; O1-C2-C3-C4 -63°; C2-C3-C4-C5 75° | 0.21
3: H15-O1-C2-C3 -177°; O1-C2-C3-C4 -56°; C2-C3-C4-C5 -61° | 1.24
4: H15-O1-C2-C3 -65°; O1-C2-C3-C4 59°; C2-C3-C4-C5 -175° | 1.28
5: H15-O1-C2-C3 65°; O1-C2-C3-C4 -59°; C2-C3-C4-C5 -59° | 1.43

### OCC[C@@H]1CCC[C@H]2CSCCN[C@@H]12

1: H15-O1-C2-C3 -177°; O1-C2-C3-C4 -56°; C2-C3-C4-C5 -59°; C3 on C4 axial; C9 on C8 equatorial; N13 on C14 axial | 0.00
2: H15-O1-C2-C3 -64°; O1-C2-C3-C4 -56°; C2-C3-C4-C5 -61°; C3 on C4 axial; C9 on C8 equatorial; N13 on C14 axial | 0.23
3: H15-O1-C2-C3 61°; O1-C2-C3-C4 55°; C2-C3-C4-C5 179°; hydrogen bond N13-H···O1 2.17 Å | 0.68
4: H15-O1-C2-C3 177°; O1-C2-C3-C4 82°; C2-C3-C4-C5 -61°; C3 on C4 axial; C9 on C8 equatorial; N13 on C14 axial | 1.06
5: H15-O1-C2-C3 66°; O1-C2-C3-C4 -66°; C2-C3-C4-C5 -140°; C3 on C4 axial; C9 on C8 equatorial; N13 on C14 axial | 2.11

### OCC[C@@H]1CCC[C@@H]2NCC[C@@H]12

1: H13-O1-C2-C3 66°; O1-C2-C3-C4 -61°; C2-C3-C4-C5 -59°; C3 on C4 equatorial; N9 on C8 equatorial; C11 on C12 equatorial | 0.00
2: H13-O1-C2-C3 -178°; O1-C2-C3-C4 -174°; C2-C3-C4-C5 -63°; C3 on C4 equatorial; N9 on C8 equatorial; C11 on C12 equatorial | 0.22
3: H13-O1-C2-C3 -178°; O1-C2-C3-C4 -175°; C2-C3-C4-C5 -62°; C3 on C4 equatorial; N9 on C8 equatorial; C11 on C12 equatorial | 0.29
4: H13-O1-C2-C3 62°; O1-C2-C3-C4 56°; C2-C3-C4-C5 -165°; C3 on C4 equatorial; N9 on C8 equatorial; C11 on C12 equatorial | 0.67
5: H13-O1-C2-C3 -60°; O1-C2-C3-C4 -178°; C2-C3-C4-C5 65°; C3 on C4 equatorial; N9 on C8 equatorial; C11 on C12 equatorial | 0.93

### OCC[C@@H]1CCC[C@@H]2NCC[C@H]12

1: H13-O1-C2-C3 63°; O1-C2-C3-C4 56°; C2-C3-C4-C5 -178°; C3 on C4 equatorial; N9 on C8 equatorial; C11 on C12 axial | 0.00
2: H13-O1-C2-C3 179°; O1-C2-C3-C4 60°; C2-C3-C4-C5 -175°; C3 on C4 equatorial; N9 on C8 equatorial; C11 on C12 axial | 0.19
3: H13-O1-C2-C3 -63°; O1-C2-C3-C4 61°; C2-C3-C4-C5 -177°; C3 on C4 equatorial; N9 on C8 equatorial; C11 on C12 axial | 0.29
4: H13-O1-C2-C3 -58°; O1-C2-C3-C4 179°; C2-C3-C4-C5 -175°; C3 on C4 equatorial; N9 on C8 equatorial; C11 on C12 axial | 0.41
5: H13-O1-C2-C3 64°; O1-C2-C3-C4 -62°; C2-C3-C4-C5 -62°; C3 on C4 equatorial; N9 on C8 equatorial; C11 on C12 axial | 0.60

### OCC[C@@H]1CCC[C@H]2NCC[C@@H]12

1: H13-O1-C2-C3 -178°; O1-C2-C3-C4 -58°; C2-C3-C4-C5 -63°; C3 on C4 equatorial; N9 on C8 axial; C11 on C12 equatorial | 0.00
2: H13-O1-C2-C3 -64°; O1-C2-C3-C4 -62°; C2-C3-C4-C5 -73°; C3 on C4 equatorial; N9 on C8 axial; C11 on C12 equatorial | 0.19
3: H13-O1-C2-C3 -177°; O1-C2-C3-C4 -174°; C2-C3-C4-C5 -65°; C3 on C4 equatorial; N9 on C8 axial; C11 on C12 equatorial | 0.71
4: H13-O1-C2-C3 57°; O1-C2-C3-C4 -177°; C2-C3-C4-C5 -66°; C3 on C4 equatorial; N9 on C8 axial; C11 on C12 equatorial | 0.71
5: H13-O1-C2-C3 60°; O1-C2-C3-C4 180°; C2-C3-C4-C5 65°; C3 on C4 equatorial; N9 on C8 axial; C11 on C12 equatorial | 1.24